# Computed conformers (gas phase, atoms numbered as in the SMILES, hydrogens last, from a machine-learned potential, ±0.4 kJ/mol)

## CO[C@@H]1C[C@@H](C(=O)O)CN1

conformer  shape                                                    ΔE (kJ/mol)
1          C1-O2-C3-C4 -176°; C4-C5-C6-O7 28°; C5-C6-O8-H18 -176°   0.0
2          C1-O2-C3-C4 -80°; C4-C5-C6-O7 110°; C5-C6-O8-H18 179°    6.9
3          C1-O2-C3-C4 -170°; C4-C5-C6-O7 19°; C5-C6-O8-H18 -176°   12.6
4          C1-O2-C3-C4 -170°; C4-C5-C6-O7 -135°; C5-C6-O8-H18 178°  15.9

## C[Si](C)(C)[C@@H]1C[C@@]2(C=O)CC[C@@]2(S(C)(=O)=O)[C@@H]1C(N)=O

conformer  shape                                                                                                                                  ΔE (kJ/mol)
1          C1-Si2-C5-C6 22°; C6-C7-C8-O9 138°; C11-C12-S13-C14 -41°; C12-C17-C18-N19 92°; C17-C18-N19-H42 -25°; hydrogen bond N19-H···O15 2.20 Å  0.0
2          C1-Si2-C5-C6 -92°; C6-C7-C8-O9 -35°; C11-C12-S13-C14 -167°; C12-C17-C18-N19 93°; C17-C18-N19-H42 -23°                                  6.1
3          C1-Si2-C5-C6 -64°; C6-C7-C8-O9 132°; C11-C12-S13-C14 -144°; C12-C17-C18-N19 132°; C17-C18-N19-H42 -27°                                 8.3

## C[Si](C)(C)[C@@H]1C[C@@]2(C=O)CC[C@@]2(S(C)(=O)=O)[C@H]1C(N)=O

conformer  shape                                                                                                                                      ΔE (kJ/mol)
1          C1-Si2-C5-C6 -177°; C6-C7-C8-O9 -18°; C11-C12-S13-C14 -162°; C12-C17-C18-N19 -77°; C17-C18-N19-H42 172°; hydrogen bond N19-H···O16 2.01 Å  0.0
2          C1-Si2-C5-C6 53°; C6-C7-C8-O9 155°; C11-C12-S13-C14 -28°; C12-C17-C18-N19 -84°; C17-C18-N19-H42 14°; hydrogen bond N19-H···O16 2.00 Å      0.6

## C[Si](C)(C)[C@@H]1C[C@]2(C=O)CC[C@@]2(S(C)(=O)=O)[C@H]1C(N)=O

conformer  shape                                                                                                                                 ΔE (kJ/mol)
1          C1-Si2-C5-C6 8°; C6-C7-C8-O9 -14°; C11-C12-S13-C14 73°; C12-C17-C18-N19 174°; C17-C18-N19-H42 -172°                                   0.0
2          C1-Si2-C5-C6 -177°; C6-C7-C8-O9 118°; C11-C12-S13-C14 75°; C12-C17-C18-N19 139°; C17-C18-N19-H42 -24°                                 10.1
3          C1-Si2-C5-C6 8°; C6-C7-C8-O9 -15°; C11-C12-S13-C14 -48°; C12-C17-C18-N19 -168°; C17-C18-N19-H42 -178°                                 12.6
4          C1-Si2-C5-C6 60°; C6-C7-C8-O9 121°; C11-C12-S13-C14 81°; C12-C17-C18-N19 87°; C17-C18-N19-H42 -173°; hydrogen bond N19-H···O9 1.92 Å  14.4

## C=CC[C@@H](F)C(C)(C)C

conformer  shape                                                 ΔE (kJ/mol)
1          C1-C2-C3-C4 120°; C2-C3-C4-F5 62°; C3-C4-C6-C7 -178°  0.0
2          C1-C2-C3-C4 -6°; C2-C3-C4-F5 68°; C3-C4-C6-C7 -57°    4.7
3          C1-C2-C3-C4 -134°; C2-C3-C4-F5 -61°; C3-C4-C6-C7 52°  6.4
4          C1-C2-C3-C4 -111°; C2-C3-C4-F5 147°; C3-C4-C6-C7 58°  9.1
5          C1-C2-C3-C4 98°; C2-C3-C4-F5 -65°; C3-C4-C6-C7 51°    12.0

## C=C[C@@H]1CCC[C@@]2(C(=O)c3ncc4nnoc4n3)SC[C@@H](C)[C@H]12

conformer  shape                                                                                                                                 ΔE (kJ/mol)
1          C1-C2-C3-C4 -8°; C6-C7-C8-O9 -145°; C7-C8-C10-N11 44°; C2 on C3 axial; C8 on C7 axial; S19 on C7 equatorial; C21 on C23 equatorial    0.0
2          C1-C2-C3-C4 -8°; C6-C7-C8-O9 -144°; C7-C8-C10-N11 -141°; C2 on C3 axial; C8 on C7 axial; S19 on C7 equatorial; C21 on C23 equatorial  0.8
3          C1-C2-C3-C4 -118°; C6-C7-C8-O9 -4°; C7-C8-C10-N11 88°; C2 on C3 axial; C8 on C7 axial; S19 on C7 equatorial; C21 on C23 equatorial    10.1
4          C1-C2-C3-C4 -111°; C6-C7-C8-O9 -130°; C7-C8-C10-N11 13°                                                                               10.2
5          C1-C2-C3-C4 -4°; C6-C7-C8-O9 15°; C7-C8-C10-N11 -44°; C2 on C3 axial; C8 on C7 axial; S19 on C7 equatorial; C21 on C23 equatorial     12.0